Electron affinities of radicals, computed (gas phase, 298.15 K, ±1.9 kJ/mol):

{"radical": "[O]B(O)c1ncns1", "anion": "[O-]B(O)c1ncns1", "electron_affinity_kj_per_mol": 368}